Geometry and vibrations, calculated (isolated molecules, Å, at the energy minimum):

**C1CC[C@H]2[C@@H](C1)[C@@H]2OCC1CCNCC1, C13H23NO**

Harmonic vibrations (cm^-1): 27, 39, 54, 98, 124, 151, 200, 227, 254, 273, 303, 344, 351, 393, 406, 439, 461, 470, 487, 548, 600, 640, 782, 798, 804, 824, 833, 846, 872, 896, 905, 923, 950, 964, 980, 997, 1004, 1021, 1040, 1048, 1069, 1071, 1088, 1108, 1113, 1129, 1149, 1153, 1172, 1174, 1179, 1184, 1201, 1220, 1232, 1238, 1253, 1288, 1300, 1306, 1306, 1324, 1331, 1344, 1346, 1356, 1375, 1380, 1386, 1389, 1390, 1406, 1426, 1430, 1478, 1486, 1488, 1493, 1496, 1498, 1499, 1505, 1509, 1514, 1521, 2930, 2933, 2970, 3005, 3018, 3019, 3021, 3025, 3026, 3027, 3033, 3066, 3076, 3077, 3080, 3081, 3082, 3083, 3086, 3101, 3159, 3169, 3537
Zero-point energy: 917 kJ/mol
Entropy at 298.15 K (vibrations below 60 cm^-1 counted as 60): 495.5 J/(mol K)
Rotational constants (GHz): 1.911, 0.212, 0.198

38
C1CC[C@H]2[C@@H](C1)[C@@H]2OCC1CCNCC1
H -1.901 -1.421 -3.551
H 4.535 -2.018 1.208
H -3.537 -1.480 -2.918
H -4.127 2.203 -2.904
O -0.035 -0.601 -0.191
H 3.212 -2.392 2.321
H 2.649 -0.726 4.067
C -2.610 -0.902 -2.902
H 1.103 1.113 -0.002
H 1.334 1.138 3.162
C -3.777 1.270 -2.459
C -2.311 0.344 -0.606
C 1.559 -0.296 1.558
H -0.483 0.615 -1.833
H -3.418 0.401 -4.408
C -0.938 -0.036 -1.087
H 4.940 -0.923 3.233
H 2.622 1.520 2.015
C 3.700 -1.582 1.757
H -2.492 0.126 0.438
H 3.601 0.764 4.136
C -3.003 1.570 -1.178
C -2.915 0.493 -3.445
C 2.692 -0.977 0.795
C 2.133 0.705 2.556
C 0.579 0.380 0.626
H 3.201 -0.231 0.177
H -0.188 0.917 1.198
H -3.676 1.987 -0.428
H -2.127 -1.826 -0.957
C 3.159 0.036 3.456
H 1.009 -1.063 2.115
C -2.090 -0.882 -1.484
H 2.289 -1.743 0.133
H -2.259 2.343 -1.391
H -4.663 0.675 -2.220
H -1.987 1.042 -3.629
N 4.218 -0.541 2.638

**C1CC[C@H]2[C@@H](C1)[C@H]2OCC1CCNCC1, C13H23NO**

Harmonic vibrations (cm^-1): 25, 40, 59, 105, 138, 144, 206, 236, 253, 261, 320, 332, 357, 425, 433, 458, 464, 483, 543, 579, 614, 676, 739, 784, 799, 817, 824, 828, 840, 903, 907, 924, 938, 944, 978, 998, 1001, 1014, 1036, 1045, 1069, 1078, 1094, 1112, 1124, 1129, 1145, 1155, 1158, 1173, 1178, 1184, 1205, 1214, 1237, 1252, 1263, 1295, 1302, 1307, 1312, 1326, 1345, 1349, 1356, 1368, 1378, 1382, 1388, 1390, 1394, 1409, 1426, 1430, 1471, 1478, 1487, 1488, 1491, 1493, 1495, 1505, 1506, 1514, 1523, 2930, 2931, 2973, 2998, 3018, 3019, 3026, 3026, 3031, 3034, 3044, 3068, 3074, 3076, 3082, 3083, 3084, 3094, 3101, 3110, 3152, 3164, 3537
Zero-point energy: 918 kJ/mol
Entropy at 298.15 K (vibrations below 60 cm^-1 counted as 60): 491.1 J/(mol K)
Rotational constants (GHz): 1.258, 0.284, 0.278

38
C1CC[C@H]2[C@@H](C1)[C@H]2OCC1CCNCC1
H -1.571 -1.313 0.964
C -2.203 -0.426 0.931
H 3.833 0.176 0.733
H -1.641 0.465 -1.654
C 2.065 -0.169 -2.231
H 3.298 1.365 -1.403
C -2.848 2.215 1.903
H 1.472 -3.146 -0.621
O -0.027 -0.599 -0.933
H -0.541 0.901 1.148
H 3.147 -2.165 1.034
H -2.033 2.383 2.626
C 2.667 0.554 -1.040
H -1.997 -0.057 3.033
N -3.640 1.039 2.238
H -3.054 1.964 -0.209
H 1.709 -1.183 0.777
C 2.616 -1.557 0.300
H -3.433 -0.998 2.607
H 2.350 0.206 -3.205
H -3.496 3.091 1.925
H -4.103 1.180 3.125
C -0.825 0.572 -0.926
C 0.668 -0.740 -2.130
H 1.955 -2.221 -3.059
C 2.252 -2.434 -0.898
H -1.643 2.916 0.263
H 3.134 -3.020 -1.168
H 0.036 -0.701 -3.012
H 1.875 1.011 -0.441
H -0.222 1.437 -1.226
C -2.242 2.040 0.519
H 4.350 -0.742 -0.675
C -2.811 -0.159 2.298
C 3.472 -0.376 -0.136
C -1.388 0.776 0.463
C 1.828 -1.670 -2.136
H -3.008 -0.615 0.215

**C1CC[C@@H]2[C@H](C1)C[C@@H]1CC[C@@H]12, C11H18**

Harmonic vibrations (cm^-1): 110, 132, 184, 230, 281, 336, 352, 372, 405, 468, 540, 640, 708, 722, 740, 767, 801, 825, 854, 873, 892, 903, 923, 952, 965, 978, 1009, 1042, 1058, 1063, 1079, 1092, 1119, 1130, 1143, 1168, 1188, 1200, 1223, 1248, 1259, 1266, 1274, 1276, 1288, 1304, 1331, 1336, 1346, 1352, 1368, 1369, 1376, 1389, 1400, 1406, 1479, 1486, 1489, 1496, 1498, 1504, 1517, 2994, 3013, 3015, 3021, 3035, 3038, 3042, 3059, 3060, 3068, 3071, 3076, 3081, 3083, 3089, 3090, 3114, 3149
Zero-point energy: 710 kJ/mol
Entropy at 298.15 K (vibrations below 60 cm^-1 counted as 60): 386.5 J/(mol K)
Rotational constants (GHz): 1.815, 1.000, 0.910

29
C1CC[C@@H]2[C@H](C1)C[C@@H]1CC[C@@H]12
H 2.200 -0.021 -1.672
H 0.900 0.801 2.814
C -2.040 0.396 0.193
C 0.036 0.074 -1.306
H 0.336 -0.573 1.873
H 0.090 2.347 1.176
H 2.285 2.223 -0.053
C 1.718 1.296 0.013
H 0.643 -1.573 -0.030
H -1.992 -1.763 -1.551
H -1.388 -2.957 -0.413
H -0.936 1.899 -0.828
H -2.383 0.956 1.066
C 1.438 0.701 -1.372
C -0.707 0.968 -0.296
H 0.485 -1.984 -1.723
H -1.476 -1.302 1.417
C 0.341 1.378 0.745
H -2.783 0.565 -0.592
C -2.023 -1.102 0.495
C 2.234 0.323 1.102
H 3.053 0.722 1.696
H -0.458 0.145 -2.280
C 0.030 -1.404 -0.917
H 1.439 1.501 -2.116
H 2.530 -0.656 0.726
H -3.046 -1.444 0.665
C 0.861 0.375 1.813
C -1.389 -1.891 -0.645

**C1CC[C@@H]2[C@@H](C1)C[C@H]1CCN[C@@H]12, C11H19N**

Harmonic vibrations (cm^-1): 85, 106, 140, 187, 246, 295, 334, 359, 371, 427, 450, 489, 552, 584, 627, 726, 773, 812, 828, 842, 858, 886, 895, 914, 938, 951, 961, 996, 1020, 1036, 1063, 1074, 1084, 1105, 1110, 1126, 1161, 1175, 1191, 1200, 1213, 1236, 1242, 1262, 1271, 1282, 1300, 1300, 1320, 1330, 1340, 1354, 1365, 1374, 1379, 1383, 1403, 1411, 1427, 1431, 1444, 1491, 1491, 1498, 1500, 1504, 1507, 1528, 2907, 2978, 2996, 3008, 3018, 3020, 3022, 3032, 3033, 3034, 3055, 3068, 3070, 3075, 3079, 3082, 3100, 3114, 3534
Zero-point energy: 758 kJ/mol
Entropy at 298.15 K (vibrations below 60 cm^-1 counted as 60): 409.1 J/(mol K)
Rotational constants (GHz): 2.042, 0.643, 0.520

31
C1CC[C@@H]2[C@@H](C1)C[C@H]1CCN[C@@H]12
N -2.336 -0.830 0.083
H -0.724 -0.615 -1.739
H -1.319 -2.919 -2.268
C -0.003 0.289 0.717
C 0.672 2.575 1.317
C -0.514 1.709 0.870
H -3.102 -2.836 -0.079
C 1.908 2.446 0.416
H -0.893 -3.432 -0.632
C -0.903 -0.899 0.334
C 2.328 0.993 0.149
H 2.735 3.006 0.856
H 0.376 3.624 1.373
H 1.546 -1.879 -0.145
C -2.620 -2.077 -0.697
C 1.103 0.262 -0.362
C -0.388 -1.365 -1.014
H 0.471 0.029 1.670
H 1.674 -1.293 -1.815
H -0.679 -1.706 1.051
H 1.691 2.915 -0.548
C 1.123 -1.189 -0.881
C -1.249 -2.594 -1.232
H 2.689 0.525 1.070
H -2.869 -0.836 0.942
H -1.316 1.771 1.608
H -3.296 -1.838 -1.517
H 0.946 2.273 2.332
H -0.922 2.066 -0.079
H 3.147 0.970 -0.573
H 0.726 0.855 -1.205

**C1CC[C@@H]2[C@@H](C1)C[C@@H]1CCNCC[C@H]12, C13H23N**

Harmonic vibrations (cm^-1): 54, 91, 124, 173, 180, 203, 263, 279, 322, 332, 381, 389, 413, 450, 471, 488, 503, 551, 604, 637, 697, 780, 804, 817, 856, 864, 872, 882, 915, 922, 942, 952, 964, 1026, 1033, 1050, 1064, 1073, 1076, 1085, 1100, 1123, 1133, 1142, 1149, 1176, 1182, 1197, 1224, 1232, 1243, 1256, 1282, 1290, 1296, 1303, 1311, 1325, 1332, 1342, 1347, 1351, 1370, 1375, 1377, 1383, 1386, 1392, 1398, 1405, 1407, 1422, 1480, 1488, 1490, 1491, 1492, 1493, 1500, 1502, 1506, 1509, 2958, 2975, 2987, 2999, 3008, 3010, 3011, 3011, 3017, 3021, 3023, 3033, 3034, 3048, 3050, 3064, 3065, 3071, 3073, 3077, 3080, 3082, 3536
Zero-point energy: 909 kJ/mol
Entropy at 298.15 K (vibrations below 60 cm^-1 counted as 60): 452.0 J/(mol K)
Rotational constants (GHz): 1.462, 0.429, 0.357

37
C1CC[C@@H]2[C@@H](C1)C[C@@H]1CCNCC[C@H]12
H 1.598 -3.687 1.188
H -2.250 0.419 -1.544
H -1.242 -3.844 -0.722
C 1.348 1.623 1.063
H -2.409 -1.302 0.487
H 0.596 4.655 -0.471
H -0.351 3.851 0.767
H 0.325 2.701 -1.981
H 1.385 0.692 -0.860
C -0.734 -1.005 -0.809
H -2.648 -1.947 -1.127
H -0.394 -0.534 1.255
H -2.424 -3.729 0.562
H 2.047 3.661 1.287
H 1.780 -1.392 1.596
H 2.364 2.951 -0.285
H -1.257 1.542 0.339
H -0.659 -2.874 1.966
C 0.353 3.677 -0.052
C 0.691 0.776 -0.010
H 2.278 1.171 1.413
H -1.253 3.268 -1.447
C 0.878 -3.097 0.618
C -0.589 1.424 -0.525
C 1.331 -1.628 0.628
C -1.535 -3.249 0.147
H 0.676 1.689 1.926
H -0.739 0.453 -2.442
C 1.617 3.025 0.511
H 2.125 -1.509 -0.116
C -0.326 2.800 -1.106
C -1.911 -1.844 -0.325
C 0.219 -0.628 0.350
H 0.910 -3.481 -0.403
H -0.176 -1.585 -1.552
C -1.166 0.346 -1.442
N -0.459 -3.388 1.119

**C1CC[C@@H]2[C@H](C1)C[C@@H]1CCNCC[C@@H]12, C13H23N**

Harmonic vibrations (cm^-1): 50, 106, 151, 179, 203, 248, 272, 294, 323, 354, 358, 371, 425, 452, 471, 509, 535, 570, 616, 694, 720, 785, 790, 827, 859, 872, 874, 883, 913, 919, 950, 967, 994, 1019, 1030, 1034, 1057, 1063, 1066, 1076, 1103, 1113, 1121, 1132, 1159, 1182, 1190, 1206, 1216, 1230, 1247, 1258, 1269, 1281, 1288, 1302, 1316, 1331, 1341, 1345, 1352, 1360, 1365, 1371, 1375, 1382, 1389, 1396, 1404, 1406, 1410, 1432, 1475, 1487, 1490, 1492, 1494, 1495, 1503, 1506, 1508, 1514, 2922, 2928, 2998, 3002, 3012, 3014, 3020, 3021, 3023, 3025, 3027, 3029, 3040, 3060, 3069, 3071, 3072, 3075, 3076, 3078, 3087, 3091, 3535
Zero-point energy: 912 kJ/mol
Entropy at 298.15 K (vibrations below 60 cm^-1 counted as 60): 444.2 J/(mol K)
Rotational constants (GHz): 1.465, 0.441, 0.398

37
C1CC[C@@H]2[C@H](C1)C[C@@H]1CCNCC[C@@H]12
H -1.672 1.611 1.662
C 0.957 -1.527 0.757
C 0.419 -0.190 1.286
H 4.340 -0.779 1.020
C 2.787 0.687 1.360
H 0.993 1.887 1.390
C 2.431 -1.777 1.058
H 1.336 1.142 -0.155
C -1.583 1.289 0.621
C -2.957 1.375 -0.040
H 0.590 -2.453 -1.195
H -3.532 0.463 0.188
H 0.368 -2.326 1.219
H -0.936 2.010 0.122
H -3.110 -0.403 -2.094
H 3.342 -0.443 -0.379
C 1.353 0.968 0.926
H 2.541 -1.982 2.127
H 2.770 -2.672 0.531
H -3.750 1.949 -1.813
H 1.290 -0.845 -1.270
C -0.969 -0.105 0.623
H -3.505 2.215 0.386
H -1.565 -1.613 -0.806
C 3.314 -0.584 0.705
H 2.819 0.572 2.448
C -2.454 0.467 -2.266
H -0.375 0.922 -1.983
C 0.579 -1.470 -0.722
C -1.015 0.036 -2.008
N -2.856 1.621 -1.474
H -1.634 -0.735 1.223
H -0.690 -0.564 -2.863
H 0.323 -0.216 2.376
H -2.560 0.749 -3.313
H 3.426 1.536 1.112
C -0.816 -0.817 -0.759